## Conformers (computed, gas phase, atoms numbered as in the SMILES, hydrogens last, machine-learned potential, ±0.1 kcal/mol)

### NC(=O)c1ccc(CO)c(S(N)(=O)=O)c1

{"conformer": "1", "shape": "H16-N1-C2-O3 163°; N1-C2-C4-C5 163°; C6-C7-C8-O9 118°; C7-C8-O9-H22 157°; C7-C10-S11-N12 76°; hydrogen bond N12-H···O9 2.04 Å", "delta_e_kcal_per_mol": 0.00}
{"conformer": "2", "shape": "H16-N1-C2-O3 9°; N1-C2-C4-C5 163°; C6-C7-C8-O9 -96°; C7-C8-O9-H22 -72°; C7-C10-S11-N12 69°; hydrogen bond O9-H···O13 2.01 Å", "delta_e_kcal_per_mol": 0.91}
{"conformer": "3", "shape": "H16-N1-C2-O3 7°; N1-C2-C4-C5 164°; C6-C7-C8-O9 136°; C7-C8-O9-H22 96°; C7-C10-S11-N12 81°; hydrogen bond O9-H···O13 2.02 Å; hydrogen bond N12-H···O9 2.22 Å", "delta_e_kcal_per_mol": 1.23}
{"conformer": "4", "shape": "H16-N1-C2-O3 159°; N1-C2-C4-C5 -23°; C6-C7-C8-O9 95°; C7-C8-O9-H22 72°; C7-C10-S11-N12 -70°; hydrogen bond O9-H···O14 2.00 Å", "delta_e_kcal_per_mol": 1.74}
{"conformer": "5", "shape": "H16-N1-C2-O3 -159°; N1-C2-C4-C5 -162°; C6-C7-C8-O9 94°; C7-C8-O9-H22 73°; C7-C10-S11-N12 171°; hydrogen bond O9-H···O13 2.03 Å", "delta_e_kcal_per_mol": 2.39}

### CC(=O)N[C@@H](F)C[N+](=O)[O-]

{"conformer": "1", "shape": "C1-C2-N4-C5 -171°; C2-N4-C5-F6 90°; N4-C5-C7-N8 -66°; C5-C7-N8-O9 -129°; hydrogen bond N4-H···O10 2.14 Å", "delta_e_kcal_per_mol": 0.00}
{"conformer": "2", "shape": "C1-C2-N4-C5 -175°; C2-N4-C5-F6 93°; N4-C5-C7-N8 -66°; C5-C7-N8-O9 49°; hydrogen bond N4-H···O9 2.13 Å", "delta_e_kcal_per_mol": 0.12}
{"conformer": "3", "shape": "C1-C2-N4-C5 167°; C2-N4-C5-F6 -77°; N4-C5-C7-N8 161°; C5-C7-N8-O9 136°", "delta_e_kcal_per_mol": 2.35}
{"conformer": "4", "shape": "C1-C2-N4-C5 13°; C2-N4-C5-F6 83°; N4-C5-C7-N8 64°; C5-C7-N8-O9 -120°", "delta_e_kcal_per_mol": 2.69}
{"conformer": "5", "shape": "C1-C2-N4-C5 16°; C2-N4-C5-F6 77°; N4-C5-C7-N8 179°; C5-C7-N8-O9 -49°", "delta_e_kcal_per_mol": 2.94}

### CS(=O)(=O)/C=C/C=C/C=C\CO

{"conformer": "1", "shape": "C1-S2-C5-C6 -112°; C5-C6-C7-C8 180°; C7-C8-C9-C10 -178°; C9-C10-C11-O12 -128°; C10-C11-O12-H24 59°", "delta_e_kcal_per_mol": 0.00}
{"conformer": "2", "shape": "C1-S2-C5-C6 -113°; C5-C6-C7-C8 180°; C7-C8-C9-C10 -180°; C9-C10-C11-O12 -122°; C10-C11-O12-H24 58°", "delta_e_kcal_per_mol": 0.00}
{"conformer": "3", "shape": "C1-S2-C5-C6 110°; C5-C6-C7-C8 179°; C7-C8-C9-C10 -179°; C9-C10-C11-O12 -49°; C10-C11-O12-H24 -53°", "delta_e_kcal_per_mol": 0.86}
{"conformer": "4", "shape": "C1-S2-C5-C6 111°; C5-C6-C7-C8 -180°; C7-C8-C9-C10 -179°; C9-C10-C11-O12 -2°; C10-C11-O12-H24 178°", "delta_e_kcal_per_mol": 1.06}
{"conformer": "5", "shape": "C1-S2-C5-C6 -112°; C5-C6-C7-C8 180°; C7-C8-C9-C10 179°; C9-C10-C11-O12 108°; C10-C11-O12-H24 59°", "delta_e_kcal_per_mol": 1.18}

### CS(=O)(=O)/C=C/C=C\C=C/CO

{"conformer": "1", "shape": "C1-S2-C5-C6 112°; C5-C6-C7-C8 161°; C7-C8-C9-C10 -51°; C9-C10-C11-O12 127°; C10-C11-O12-H24 -59°; hydrogen bond O12-H···O3 2.11 Å", "delta_e_kcal_per_mol": 0.00}
{"conformer": "2", "shape": "C1-S2-C5-C6 112°; C5-C6-C7-C8 -180°; C7-C8-C9-C10 -177°; C9-C10-C11-O12 -126°; C10-C11-O12-H24 58°", "delta_e_kcal_per_mol": 0.70}
{"conformer": "3", "shape": "C1-S2-C5-C6 113°; C5-C6-C7-C8 -179°; C7-C8-C9-C10 179°; C9-C10-C11-O12 58°; C10-C11-O12-H24 51°", "delta_e_kcal_per_mol": 1.41}
{"conformer": "4", "shape": "C1-S2-C5-C6 113°; C5-C6-C7-C8 -180°; C7-C8-C9-C10 177°; C9-C10-C11-O12 139°; C10-C11-O12-H24 172°", "delta_e_kcal_per_mol": 1.53}
{"conformer": "5", "shape": "C1-S2-C5-C6 -113°; C5-C6-C7-C8 180°; C7-C8-C9-C10 -179°; C9-C10-C11-O12 -96°; C10-C11-O12-H24 -56°", "delta_e_kcal_per_mol": 1.84}

### CS(=O)(=O)/C=C/C=C\C=C\CO

{"conformer": "1", "shape": "C1-S2-C5-C6 111°; C5-C6-C7-C8 179°; C7-C8-C9-C10 -178°; C9-C10-C11-O12 124°; C10-C11-O12-H24 -60°", "delta_e_kcal_per_mol": 0.00}
{"conformer": "2", "shape": "C1-S2-C5-C6 113°; C5-C6-C7-C8 -180°; C7-C8-C9-C10 -180°; C9-C10-C11-O12 -120°; C10-C11-O12-H24 59°", "delta_e_kcal_per_mol": 0.05}
{"conformer": "3", "shape": "C1-S2-C5-C6 -113°; C5-C6-C7-C8 -180°; C7-C8-C9-C10 179°; C9-C10-C11-O12 4°; C10-C11-O12-H24 67°", "delta_e_kcal_per_mol": 0.35}
{"conformer": "4", "shape": "C1-S2-C5-C6 -112°; C5-C6-C7-C8 -180°; C7-C8-C9-C10 180°; C9-C10-C11-O12 126°; C10-C11-O12-H24 171°", "delta_e_kcal_per_mol": 0.92}
{"conformer": "5", "shape": "C1-S2-C5-C6 112°; C5-C6-C7-C8 -180°; C7-C8-C9-C10 -179°; C9-C10-C11-O12 130°; C10-C11-O12-H24 173°", "delta_e_kcal_per_mol": 1.02}

### CSC[C@@H](C)C[Si](C)(C)[C@@H](O)[C@H](N)c1onc(C(=O)O)c1C

{"conformer": "1", "shape": "C1-S2-C3-C4 71°; S2-C3-C4-C5 61°; C3-C4-C6-Si7 172°; C4-C6-Si7-C8 -174°; C6-Si7-C10-O11 163°; hydrogen bond O11-H···N13 2.17 Å", "delta_e_kcal_per_mol": 0.00}
{"conformer": "2", "shape": "C1-S2-C3-C4 99°; S2-C3-C4-C5 178°; C3-C4-C6-Si7 172°; C4-C6-Si7-C8 -159°; C6-Si7-C10-O11 -88°; hydrogen bond O11-H···N13 2.16 Å", "delta_e_kcal_per_mol": 4.01}
{"conformer": "3", "shape": "C1-S2-C3-C4 73°; S2-C3-C4-C5 69°; C3-C4-C6-Si7 74°; C4-C6-Si7-C8 43°; C6-Si7-C10-O11 88°", "delta_e_kcal_per_mol": 4.74}
{"conformer": "4", "shape": "C1-S2-C3-C4 68°; S2-C3-C4-C5 66°; C3-C4-C6-Si7 165°; C4-C6-Si7-C8 84°; C6-Si7-C10-O11 176°; hydrogen bond O11-H···N13 2.01 Å; hydrogen bond O20-H···N16 2.10 Å", "delta_e_kcal_per_mol": 5.08}
{"conformer": "5", "shape": "C1-S2-C3-C4 76°; S2-C3-C4-C5 67°; C3-C4-C6-Si7 163°; C4-C6-Si7-C8 64°; C6-Si7-C10-O11 -175°; hydrogen bond O20-H···N16 2.11 Å", "delta_e_kcal_per_mol": 5.36}